## Conformers of NC(=O)C/C=C/c1ccc(F)cc1 (computed, gas phase, atoms numbered as in the SMILES, hydrogens last, from a machine-learned potential, ±0.1 kcal/mol)

conformer,shape,relative energy (kcal/mol)
1,H14-N1-C2-O3 0°; N1-C2-C4-C5 -32°; C2-C4-C5-C6 110°; C5-C6-C7-C8 4°,0.00
2,H14-N1-C2-O3 -1°; N1-C2-C4-C5 -32°; C2-C4-C5-C6 112°; C5-C6-C7-C8 167°,0.01
3,H14-N1-C2-O3 -173°; N1-C2-C4-C5 -137°; C2-C4-C5-C6 128°; C5-C6-C7-C8 11°,0.77